Computed bonds broken and formed (gas phase, 298.15 K, bond dissociation enthalpies in kcal/mol, ±0.5 kcal/mol)

CSc1ccc(C(C)C)[nH]1 + Cl → CSc1ccc(C(C)CCl)[nH]1 + [H][H]
Broken: C-H in CSc1ccc(C(C)C)[nH]1 101.5, Cl-H in Cl 103.0
Formed: C-Cl in CSc1ccc(C(C)CCl)[nH]1 85.5, H-H in [H][H] 104.1
ΔH = 204.5 - 189.6 = 14.9 kcal/mol